Calculated electron affinities of radicals (isolated molecules, 298.15 K, ±0.6 kcal/mol):

| radical | anion | electron affinity (kcal/mol) |
| --- | --- | --- |
| CSCC=CC(=O)[CH]O | CSCC=CC(=O)[CH-]O | 44.9 |
| CSCC=CC(=O)C[O] | CSCC=CC(=O)C[O-] | 58.5 |
| Cc1ccc([CH]C(=O)CCO)cc1 | Cc1ccc([CH-]C(=O)CCO)cc1 | 49.3 |
| Cc1ccc(CC(=O)[CH]CO)cc1 | Cc1ccc(CC(=O)[CH-]CO)cc1 | 52.9 |
| Cc1ccc(CC(=O)CC[O])cc1 | Cc1ccc(CC(=O)CC[O-])cc1 | 59.2 |
| COC(=O)Cc1cccc(P([O])(=O)O)c1 | COC(=O)Cc1cccc(P(=O)([O-])O)c1 | 102.5 |
| [C]#CC1CCSCC1 | [C-]#CC1CCSCC1 | 72.5 |
| C=C(C)C(=O)[CH]CC(=O)c1ccc(OC)cc1 | C=C(C)C(=O)[CH-]CC(=O)c1ccc(OC)cc1 | 56.1 |
| C=C(C)C(=O)C[CH]C(=O)c1ccc(OC)cc1 | C=C(C)C(=O)C[CH-]C(=O)c1ccc(OC)cc1 | 47.3 |